Electron affinities of radicals, calculated (isolated molecules, 298.15 K, ±0.4 kcal/mol)

| radical | anion | electron affinity (kcal/mol) |
| --- | --- | --- |
| [NH]CNC(=O)CBr | [NH-]CNC(=O)CBr | 38.0 |
| NCNC(=O)[CH]Br | NCNC(=O)[CH-]Br | 45.4 |
| [CH2]C(=O)OC(COC(F)(F)F)c1ccc(C)cc1 | [CH2-]C(=O)OC(COC(F)(F)F)c1ccc(C)cc1 | 50.6 |
| [CH2]S(=O)(=O)c1ccncc1CC | [CH2-]S(=O)(=O)c1ccncc1CC | 62.4 |
| NC[N]C(=O)CBr | NC[N-]C(=O)CBr | 74.1 |